**Computed geometry and vibrations of CP(C)c1nc(O[C@H]2CCS[C@H]3O[C@@H]23)nnc1S, C10H14N3O2PS2 (isolated molecules, Å, at the energy minimum)**

32
CP(C)c1nc(O[C@H]2CCS[C@H]3O[C@@H]23)nnc1S C10H14N3O2PS2
C -1.4308 0.9001 2.3491
O -0.3078 -0.3542 -3.4877
H -3.0288 -1.6137 3.5462
H 3.3874 1.5012 -4.1886
C -2.1850 -2.2928 3.4407
H 1.5969 -2.2103 3.2244
H 0.9466 2.0275 -1.4345
C 0.5980 -2.6407 3.2094
P -0.6111 -1.4064 3.7995
H -2.2961 -3.0901 4.1744
C 0.9435 1.0051 -1.8170
H 3.0588 0.8389 -1.8471
O 0.9068 0.0940 -0.7014
C -0.6247 -0.2735 2.3518
C 2.2337 0.7026 -2.5468
S 1.2186 1.3344 -5.0620
H 0.5740 -3.4839 3.8993
H -2.9885 2.3467 3.1217
H -2.1817 -2.7227 2.4397
C 2.4103 1.6387 -3.7300
N 0.1541 -0.5150 1.3180
N -1.4407 1.7295 1.3249
H -1.1335 1.2030 -4.6548
H -1.2184 1.0425 -2.1683
C -0.2301 0.9206 -4.1278
C -0.2834 0.8178 -2.6664
H 2.3303 2.6785 -3.4120
C 0.0978 0.3833 0.3197
H 2.2289 -0.3359 -2.8747
S -2.4452 1.2862 3.7327
H 0.3761 -2.9773 2.1989
N -0.6561 1.4657 0.2686

Frequencies (harmonic, cm-1): 26, 34, 48, 52, 95, 105, 122, 135, 178, 185, 202, 210, 233, 252, 257, 269, 273, 311, 349, 355, 376, 404, 432, 447, 469, 538, 625, 630, 672, 675, 683, 693, 728, 737, 750, 790, 809, 836, 859, 889, 906, 919, 925, 940, 950, 976, 1000, 1052, 1066, 1068, 1097, 1121, 1132, 1159, 1213, 1226, 1254, 1277, 1311, 1314, 1318, 1333, 1337, 1348, 1382, 1407, 1437, 1456, 1459, 1464, 1475, 1480, 1486, 1492, 1533, 1549, 2699, 3036, 3043, 3054, 3060, 3066, 3115, 3123, 3127, 3135, 3139, 3145, 3149, 3164
Zero-point energy: 626 kJ/mol
Entropy at 298.15 K (vibrations below 60 cm^-1 counted as 60): 584.1 J/(mol K)
Rotational constants (GHz): 0.748, 0.136, 0.126